Bonds broken and formed, computed (gas phase, 298.15 K, bond dissociation enthalpies in kcal/mol, machine-learned potential, ±0.5 kcal/mol):

c1coc(C2CN2)c1 + CCl -> C + Clc1ccoc1C1CN1: ΔH -2.1 kcal/mol
  broken: H-C in c1coc(C2CN2)c1 120.3, C-Cl in CCl 83.6
  formed: H-C in C 104.7, C-Cl in Clc1ccoc1C1CN1 101.3